**Conformers, computed (isolated molecules, atoms numbered as in the SMILES, hydrogens last, machine-learned potential, ±0.4 kJ/mol)**

**CO[C@@H]1[C@@H](CCN)C[C@@H](Br)[C@H]1C**

conformer: shape | energy above the lowest (kJ/mol)
1: C1-O2-C3-C4 -145°; C3-C4-C5-C6 -56°; C4-C5-C6-N7 -57°; C5-C6-N7-H22 -165° | 0.0
2: C1-O2-C3-C4 -69°; C3-C4-C5-C6 -167°; C4-C5-C6-N7 66°; C5-C6-N7-H22 71° | 0.1
3: C1-O2-C3-C4 -71°; C3-C4-C5-C6 -169°; C4-C5-C6-N7 179°; C5-C6-N7-H22 -179° | 1.9
4: C1-O2-C3-C4 -71°; C3-C4-C5-C6 -172°; C4-C5-C6-N7 64°; C5-C6-N7-H22 -62° | 3.1
5: C1-O2-C3-C4 -165°; C3-C4-C5-C6 -176°; C4-C5-C6-N7 180°; C5-C6-N7-H22 60° | 5.0

**CO[C@@H]1[C@@H](CCN)C[C@H](Br)[C@@H]1C**

1: C1-O2-C3-C4 -170°; C3-C4-C5-C6 -57°; C4-C5-C6-N7 -57°; C5-C6-N7-H22 79° | 0.0
2: C1-O2-C3-C4 -171°; C3-C4-C5-C6 -172°; C4-C5-C6-N7 61°; C5-C6-N7-H22 64° | 4.8
3: C1-O2-C3-C4 -148°; C3-C4-C5-C6 -56°; C4-C5-C6-N7 -56°; C5-C6-N7-H22 -56° | 5.2
4: C1-O2-C3-C4 -171°; C3-C4-C5-C6 -171°; C4-C5-C6-N7 -179°; C5-C6-N7-H22 178° | 5.2
5: C1-O2-C3-C4 -170°; C3-C4-C5-C6 -61°; C4-C5-C6-N7 -179°; C5-C6-N7-H22 65° | 5.6

**CO[C@@H]1[C@@H](CCN)C[C@H](Br)[C@H]1C**

1: C1-O2-C3-C4 -167°; C3-C4-C5-C6 -58°; C4-C5-C6-N7 -58°; C5-C6-N7-H22 -166° | 0.0
2: C1-O2-C3-C4 -71°; C3-C4-C5-C6 -170°; C4-C5-C6-N7 63°; C5-C6-N7-H22 166° | 1.9
3: C1-O2-C3-C4 -71°; C3-C4-C5-C6 -168°; C4-C5-C6-N7 -177°; C5-C6-N7-H22 179° | 2.8
4: C1-O2-C3-C4 -78°; C3-C4-C5-C6 -72°; C4-C5-C6-N7 179°; C5-C6-N7-H22 64° | 3.6
5: C1-O2-C3-C4 -77°; C3-C4-C5-C6 -71°; C4-C5-C6-N7 -179°; C5-C6-N7-H22 58° | 4.5

**N#Cc1ccc(/C=C/OCCC(=O)O)cc1**

1: C5-C6-C7-C8 19°; C7-C8-O9-C10 1°; C8-O9-C10-C11 179°; O9-C10-C11-C12 180°; C10-C11-C12-O13 2° | 0.0
2: C5-C6-C7-C8 159°; C7-C8-O9-C10 -3°; C8-O9-C10-C11 -175°; O9-C10-C11-C12 70°; C10-C11-C12-O13 26° | 0.5
3: C5-C6-C7-C8 -158°; C7-C8-O9-C10 0°; C8-O9-C10-C11 -177°; O9-C10-C11-C12 71°; C10-C11-C12-O13 25° | 0.6
4: C5-C6-C7-C8 160°; C7-C8-O9-C10 0°; C8-O9-C10-C11 179°; O9-C10-C11-C12 -61°; C10-C11-C12-O13 136° | 3.5
5: C5-C6-C7-C8 -15°; C7-C8-O9-C10 -170°; C8-O9-C10-C11 90°; O9-C10-C11-C12 -76°; C10-C11-C12-O13 -25° | 4.0

**N#Cc1ccc(/C=C\OCCC(=O)O)cc1**

1: C5-C6-C7-C8 -4°; C7-C8-O9-C10 -172°; C8-O9-C10-C11 -168°; O9-C10-C11-C12 70°; C10-C11-C12-O13 31° | 0.0
2: C5-C6-C7-C8 179°; C7-C8-O9-C10 -175°; C8-O9-C10-C11 -176°; O9-C10-C11-C12 -179°; C10-C11-C12-O13 0° | 0.8
3: C5-C6-C7-C8 1°; C7-C8-O9-C10 -161°; C8-O9-C10-C11 77°; O9-C10-C11-C12 64°; C10-C11-C12-O13 24° | 0.8
4: C5-C6-C7-C8 -165°; C7-C8-O9-C10 -160°; C8-O9-C10-C11 -171°; O9-C10-C11-C12 -66°; C10-C11-C12-O13 -15° | 1.1
5: C5-C6-C7-C8 174°; C7-C8-O9-C10 -166°; C8-O9-C10-C11 80°; O9-C10-C11-C12 178°; C10-C11-C12-O13 3° | 2.4

**C[Si](C)(C)[C@@H]1CCc2nonc2[C@H](Br)C1**

1: C1-Si2-C5-C6 -56° | 0.0
2: C1-Si2-C5-C6 -65° | 5.7
3: C1-Si2-C5-C6 -64° | 8.9
4: C1-Si2-C5-C6 -174° | 12.6